**Calculated enthalpies of homolysis (gas phase, 298.15 K, ±0.4 kcal/mol)**

COC(C)(O)CF:

bond: radicals formed | enthalpy of homolysis (kcal/mol)
C-O: [CH3] (methyl radical) + CC([O])(O)CF | 84.9
C-O: C[O] (methoxy radical) + C[C](O)CF | 88.3
C-C: CO[C](O)CF + [CH3] (methyl radical) | 88.4
C-O: CO[C](C)CF + [OH] (hydroxyl radical) | 98.5
C-C: CO[C](C)O + [CH2]F | 89.0
C-F: [CH2]C(C)(O)OC + [F] (fluorine atom) | 113.3
C-H: [CH2]OC(C)(O)CF + [H] (hydrogen atom) | 96.3
C-H: [CH2]C(O)(CF)OC + [H] (hydrogen atom) | 103.0
O-H: COC(C)([O])CF + [H] (hydrogen atom) | 107.8
C-H: COC(C)(O)[CH]F + [H] (hydrogen atom) | 101.4

CSC1COC1:

C-S: [CH3] (methyl radical) + [S]C1COC1 | 73.6
C-S: C[S] + [CH]1COC1 | 74.5
C-H: [CH2]SC1COC1 + [H] (hydrogen atom) | 93.3
C-H: CS[C]1COC1 + [H] (hydrogen atom) | 94.7
C-H: CSC1[CH]OC1 + [H] (hydrogen atom) | 94.1